# Heats of reaction (computed, gas phase, 298.15 K, ±0.6 kcal/mol)

reaction,type,heat of reaction (kcal/mol)
CCC1CC(F)(Cl)CCO1 + Cl (hydrogen chloride) -> CCC1CC(F)CCO1 + ClCl (chlorine),reverse of the chlorination of a saturated carbon,33.0
FC1CCOC(CCCl)C1 + Cl (hydrogen chloride) -> CCC1CC(F)CCO1 + ClCl (chlorine),reverse of the chlorination of a saturated carbon,29.2
CC (ethane) + CC1CC(F)CCO1 -> CCC1CC(F)CCO1 + C (methane),reverse of the exchange of groups with methane,-2.7